Vibrations, computed (isolated molecules, harmonic):

C=Cc1ccc2nc(S(C)(=O)=O)[nH]c2c1, C10H10N2O2S:

Frequencies (harmonic, cm-1): 29, 35, 70, 105, 151, 198, 211, 224, 246, 295, 307, 339, 378, 419, 438, 478, 518, 535, 542, 561, 588, 644, 696, 709, 760, 778, 788, 835, 838, 874, 924, 956, 970, 974, 981, 1001, 1014, 1042, 1140, 1154, 1182, 1212, 1250, 1305, 1331, 1337, 1354, 1368, 1384, 1430, 1454, 1460, 1462, 1476, 1520, 1539, 1617, 1671, 1682, 3062, 3151, 3161, 3170, 3182, 3188, 3199, 3216, 3249, 3648
Zero-point energy: 496 kJ/mol
Entropy at 298.15 K (vibrations below 60 cm^-1 counted as 60): 481.8 J/(mol K)
Rotational constants (GHz): 1.948, 0.248, 0.231

C=Cc1ccc2nc(SC)[nH]c2c1, C10H10N2S:

Frequencies (harmonic, cm-1): 29, 48, 93, 127, 150, 188, 211, 266, 282, 350, 370, 398, 434, 450, 503, 558, 578, 647, 691, 707, 740, 764, 774, 833, 845, 870, 917, 958, 966, 980, 989, 1005, 1015, 1043, 1142, 1166, 1200, 1248, 1304, 1323, 1335, 1360, 1367, 1411, 1461, 1464, 1479, 1491, 1501, 1539, 1625, 1673, 1681, 3066, 3147, 3159, 3168, 3173, 3182, 3195, 3212, 3246, 3675
Zero-point energy: 471 kJ/mol
Entropy at 298.15 K (vibrations below 60 cm^-1 counted as 60): 454.8 J/(mol K)
Rotational constants (GHz): 2.852, 0.323, 0.290

C=Cc1nc2ccc(Br)cc2[nH]1, C9H7BrN2:

Frequencies (harmonic, cm-1): 58, 85, 129, 181, 234, 266, 266, 350, 402, 423, 439, 499, 582, 594, 605, 678, 691, 765, 778, 829, 851, 856, 924, 928, 965, 1000, 1018, 1043, 1071, 1143, 1219, 1249, 1301, 1306, 1314, 1356, 1442, 1446, 1480, 1508, 1556, 1623, 1657, 1696, 3153, 3204, 3206, 3211, 3220, 3249, 3680
Zero-point energy: 369 kJ/mol
Entropy at 298.15 K (vibrations below 60 cm^-1 counted as 60): 423.0 J/(mol K)
Rotational constants (GHz): 2.503, 0.282, 0.254

C=Cc1nc2ccc(C)cc2[nH]1, C10H10N2:

Frequencies (harmonic, cm-1): 39, 62, 105, 159, 199, 267, 300, 358, 381, 418, 437, 461, 530, 584, 611, 618, 682, 770, 776, 777, 825, 856, 860, 918, 959, 966, 1002, 1018, 1024, 1044, 1062, 1145, 1170, 1242, 1252, 1303, 1308, 1336, 1366, 1417, 1441, 1453, 1482, 1496, 1502, 1531, 1563, 1628, 1670, 1696, 3037, 3103, 3126, 3152, 3177, 3179, 3202, 3209, 3248, 3684
Zero-point energy: 468 kJ/mol
Entropy at 298.15 K (vibrations below 60 cm^-1 counted as 60): 421.5 J/(mol K)
Rotational constants (GHz): 2.963, 0.543, 0.460

C=Cc1nc2ccc(CC)cc2[nH]1, C11H12N2:

Frequencies (harmonic, cm-1): 36, 64, 87, 154, 158, 219, 250, 284, 319, 375, 404, 425, 445, 479, 533, 587, 615, 656, 681, 762, 776, 778, 793, 835, 855, 864, 919, 948, 967, 990, 1004, 1019, 1043, 1080, 1093, 1145, 1171, 1240, 1251, 1280, 1303, 1308, 1333, 1361, 1381, 1412, 1441, 1455, 1484, 1496, 1503, 1513, 1530, 1562, 1627, 1669, 1696, 3036, 3040, 3080, 3116, 3118, 3152, 3172, 3176, 3202, 3209, 3247, 3680
Zero-point energy: 544 kJ/mol
Entropy at 298.15 K (vibrations below 60 cm^-1 counted as 60): 443.6 J/(mol K)
Rotational constants (GHz): 2.439, 0.411, 0.364

C=Cc1nc2ccc(CN)cc2[nH]1, C10H11N3:

Frequencies (harmonic, cm-1): 50, 62, 99, 139, 180, 231, 253, 278, 342, 362, 427, 440, 451, 474, 552, 588, 611, 627, 681, 768, 777, 781, 825, 853, 864, 893, 919, 959, 966, 1002, 1014, 1018, 1044, 1066, 1145, 1163, 1182, 1234, 1247, 1297, 1304, 1311, 1338, 1377, 1432, 1441, 1455, 1482, 1512, 1530, 1561, 1628, 1656, 1669, 1696, 2995, 3050, 3152, 3173, 3203, 3203, 3209, 3248, 3502, 3592, 3682
Zero-point energy: 516 kJ/mol
Entropy at 298.15 K (vibrations below 60 cm^-1 counted as 60): 441.3 J/(mol K)
Rotational constants (GHz): 2.123, 0.433, 0.363